Computed reaction enthalpies from bond strengths (isolated molecules, 298.15 K, bond dissociation enthalpies in kJ/mol, ±3 kJ/mol):

C=COC(C=C)Oc1ccccc1 + CCl → C + C=CC(OC=CCl)Oc1ccccc1; broken H-C in C=COC(C=C)Oc1ccccc1 472.1, C-Cl in CCl 349.7; formed H-C in C 438.0, C-Cl in C=CC(OC=CCl)Oc1ccccc1 399.0; ΔH 821.8 - 837.0 = -15.2 kJ/mol